Computed conformers (isolated molecules, atoms numbered as in the SMILES, hydrogens last, from a machine-learned potential, ±0.004 eV)

**C1C[C@H]2CNCC[C@]23CCNC[C@@H]3CN1**

| conformer | shape | ΔE (eV) |
| --- | --- | --- |
| 1 | differs in other angles | 0.000 |
| 2 | differs in other angles | 0.132 |
| 3 | differs in other angles | 0.338 |

**C1C[C@]23CCSC[C@H]2OC[C@@H]3N1**

| conformer | shape | ΔE (eV) |
| --- | --- | --- |
| 1 | C2 on C3 axial; C11 on C3 equatorial; O9 on C8 axial | 0.000 |
| 2 | C2 on C3 axial; C11 on C3 equatorial; O9 on C8 axial | 0.022 |
| 3 | differs in other angles | 0.092 |
| 4 | differs in other angles | 0.112 |
| 5 | differs in other angles | 0.148 |

**C1C[C@]23CCSC[C@@H]2OC[C@H]3N1**

| conformer | shape | ΔE (eV) |
| --- | --- | --- |
| 1 | differs in other angles | 0.000 |
| 2 | differs in other angles | 0.017 |

**C1C[C@]23CCSC[C@@H]2OC[C@@H]3N1**

| conformer | shape | ΔE (eV) |
| --- | --- | --- |
| 1 | C2 on C3 axial; C11 on C3 equatorial; O9 on C8 equatorial | 0.000 |
| 2 | differs in other angles | 0.202 |
| 3 | differs in other angles | 0.204 |

**C1C[C@]23CCSCC[C@H]2CC[C@H]3N1**

| conformer | shape | ΔE (eV) |
| --- | --- | --- |
| 1 | differs in other angles | 0.000 |
| 2 | differs in other angles | 0.026 |
| 3 | differs in other angles | 0.086 |
| 4 | differs in other angles | 0.100 |
| 5 | differs in other angles | 0.128 |

**C1C[C@]23CCSCC[C@H]2CC[C@@H]3N1**

| conformer | shape | ΔE (eV) |
| --- | --- | --- |
| 1 | differs in other angles | 0.000 |
| 2 | differs in other angles | 0.013 |
| 3 | differs in other angles | 0.063 |
| 4 | differs in other angles | 0.118 |